## Proton affinities of CC(=O)NCC(C)(C)C(C)=O, calculated (gas phase, 298.15 K, ±2 kJ/mol)

ion formed: atom, proton affinity (kJ/mol)
CC(=O)C(C)(C)CNC(C)=[OH+]: O, 938.1